## Geometry and vibrations (calculated, gas phase, Å, at the energy minimum)

### CC(=O)[C@@H]1O[C@H]1C(C)C, C7H12O2

Frequencies (harmonic, cm-1): 54, 93, 100, 121, 157, 222, 243, 253, 292, 352, 422, 485, 503, 537, 592, 802, 844, 891, 911, 936, 978, 982, 1011, 1029, 1095, 1128, 1168, 1192, 1222, 1247, 1281, 1316, 1345, 1370, 1402, 1406, 1424, 1464, 1476, 1489, 1496, 1499, 1513, 1524, 1770, 3032, 3033, 3045, 3053, 3097, 3105, 3110, 3121, 3124, 3124, 3156, 3170
Zero-point energy: 471 kJ/mol
Entropy at 298.15 K (vibrations below 60 cm^-1 counted as 60): 418.4 J/(mol K)
Rotational constants (GHz): 3.179, 0.904, 0.787

21
C7H12O2
H 0.332 -2.067 0.173
C 1.349 0.369 -0.126
H -1.966 -2.890 -0.319
H 0.114 2.656 -1.111
O 2.414 2.129 0.987
C 1.184 2.790 -0.955
C -0.058 -0.041 -0.225
O 0.773 -0.011 -1.381
C 1.712 1.810 0.053
C -0.519 -1.387 0.257
H -1.292 -2.260 2.077
H 1.665 2.604 -1.915
C -0.951 -1.292 1.715
H 1.397 3.800 -0.619
H 2.059 -0.332 0.297
H -1.778 -0.587 1.825
H -2.511 -1.232 -0.571
C -1.647 -1.896 -0.632
H -0.134 -0.955 2.352
H -0.814 0.742 -0.212
H -1.329 -1.949 -1.672

### Oc1nc(OCc2ccc3n[nH]nc3c2)ns1, C9H7N5O2S

Frequencies (harmonic, cm-1): 19, 26, 45, 105, 160, 197, 240, 276, 304, 327, 341, 392, 435, 438, 441, 502, 549, 583, 612, 628, 630, 654, 685, 718, 740, 750, 771, 788, 822, 835, 861, 892, 950, 979, 986, 996, 1044, 1087, 1155, 1170, 1187, 1190, 1232, 1272, 1296, 1329, 1349, 1361, 1387, 1434, 1446, 1482, 1493, 1495, 1547, 1556, 1596, 1601, 1680, 3079, 3138, 3184, 3208, 3216, 3658, 3784
Zero-point energy: 445 kJ/mol
Entropy at 298.15 K (vibrations below 60 cm^-1 counted as 60): 479.1 J/(mol K)
Rotational constants (GHz): 0.905, 0.223, 0.205

24
C9H7N5O2S
C 2.604 -1.189 0.099
O -4.975 -0.117 1.901
N -3.522 -0.040 0.086
H -5.405 -0.744 1.308
S -2.839 1.478 1.999
C -2.371 0.644 -0.200
H -0.613 2.080 -1.322
C -3.891 0.329 1.274
O -1.844 0.411 -1.400
H 1.946 -2.839 -1.161
H 0.112 -1.486 -2.136
H -0.493 1.016 -2.742
N -1.851 1.480 0.660
H 4.771 -0.692 2.169
H 1.153 1.934 0.246
C 2.388 0.153 0.485
C 0.776 -1.055 -1.398
C 0.551 0.304 -1.008
N 3.307 0.486 1.415
C -0.579 1.046 -1.659
N 3.999 -0.632 1.528
C 1.338 0.917 -0.070
N 3.656 -1.672 0.792
C 1.781 -1.814 -0.865

### C[Si](C)(C)N(CC#N)c1ncn(B(O)O)n1, C7H14BN5O2Si

Frequencies (harmonic, cm-1): 32, 33, 41, 59, 84, 105, 123, 142, 145, 156, 179, 190, 214, 225, 231, 244, 263, 279, 336, 368, 380, 401, 481, 499, 513, 616, 620, 634, 642, 674, 681, 685, 701, 705, 768, 780, 786, 840, 873, 874, 880, 908, 910, 987, 1001, 1029, 1061, 1107, 1153, 1178, 1268, 1288, 1291, 1298, 1329, 1335, 1376, 1386, 1453, 1462, 1464, 1466, 1474, 1476, 1481, 1485, 1510, 1532, 1606, 2289, 3026, 3030, 3032, 3076, 3106, 3109, 3111, 3114, 3132, 3137, 3140, 3269, 3800, 3881
Zero-point energy: 604 kJ/mol
Entropy at 298.15 K (vibrations below 60 cm^-1 counted as 60): 580.6 J/(mol K)
Rotational constants (GHz): 0.811, 0.295, 0.241

30
C7H14BN5O2Si
H -3.274 1.403 -2.337
H 1.962 1.313 2.518
N -0.844 1.489 -2.288
H 1.162 -2.791 0.037
N 0.906 0.855 -1.115
C -2.232 -1.528 0.636
H 3.284 0.165 2.294
C 0.622 -1.603 3.001
H -1.821 2.871 -5.040
H 2.767 -2.490 0.709
H 0.211 -0.905 3.732
H 1.491 -2.077 3.461
H 1.131 1.818 -3.004
C -1.625 -0.330 1.250
N -0.297 -0.054 0.740
O -1.171 2.577 -4.400
H 2.691 1.108 0.920
C 2.392 0.587 1.828
Si 1.176 -0.759 1.433
H -1.580 -0.492 2.323
B -1.744 1.995 -3.320
H -0.114 -2.387 2.815
C 1.891 -2.013 0.265
H -2.281 0.518 1.058
C -0.277 0.557 -0.487
N -1.363 0.909 -1.151
N -2.679 -2.488 0.172
O -3.076 1.864 -3.160
H 2.196 -1.541 -0.668
C 0.500 1.431 -2.222

### O[C@@H](c1nnn[nH]1)[C@H]1C[C@@H](C(F)(F)F)CCN1CNc1c[nH]cn1, C12H17F3N8O

Frequencies (harmonic, cm-1): 24, 27, 43, 47, 49, 55, 63, 84, 106, 139, 149, 157, 215, 240, 251, 271, 283, 299, 318, 349, 387, 412, 452, 462, 467, 480, 488, 496, 549, 567, 580, 596, 630, 642, 660, 674, 693, 707, 729, 736, 739, 743, 791, 822, 832, 848, 878, 935, 944, 947, 966, 991, 998, 1019, 1057, 1060, 1076, 1079, 1088, 1094, 1110, 1116, 1128, 1151, 1152, 1164, 1167, 1184, 1211, 1226, 1250, 1252, 1270, 1292, 1297, 1315, 1320, 1325, 1337, 1344, 1351, 1359, 1361, 1382, 1391, 1409, 1412, 1430, 1441, 1443, 1476, 1477, 1490, 1497, 1498, 1506, 1509, 1534, 1606, 1639, 2982, 2995, 3029, 3043, 3049, 3056, 3072, 3105, 3108, 3111, 3133, 3269, 3285, 3610, 3665, 3667, 3686
Zero-point energy: 850 kJ/mol
Entropy at 298.15 K (vibrations below 60 cm^-1 counted as 60): 637.5 J/(mol K)
Rotational constants (GHz): 0.276, 0.152, 0.111

41
C12H17F3N8O
C -0.927 -1.752 1.062
C -1.734 3.129 1.803
C 0.494 2.277 1.031
C -1.017 2.117 0.946
C -2.377 -2.003 1.286
N 3.152 -0.422 -4.496
H 2.235 1.319 0.201
H 3.478 -0.465 -5.443
F -1.422 4.382 1.447
H 2.577 -0.799 -0.221
F -3.064 3.012 1.704
C -1.400 0.699 1.342
N -2.931 -2.155 2.492
H 0.795 3.274 0.709
F -1.425 3.003 3.102
N 1.125 -1.126 -1.671
C 1.529 -1.084 -0.274
H 0.600 -1.944 -1.928
H 1.528 -1.845 -4.538
H 0.491 -1.316 2.258
H -1.042 -0.310 -0.530
H -0.584 -2.500 0.343
H 1.422 -2.074 0.166
N -4.476 -2.302 1.072
N -3.320 -2.092 0.379
C 1.151 1.240 0.145
H -2.473 0.552 1.221
H 0.874 1.418 -0.903
H 4.489 1.015 -3.664
C 2.105 -1.148 -3.960
H -1.345 2.314 -0.078
C -0.665 -0.343 0.501
N 3.009 0.184 -2.378
H 0.819 2.141 2.063
H -2.484 -2.158 3.393
H -1.154 0.547 2.395
C 2.041 -0.746 -2.650
N 0.786 -0.124 0.544
N -4.253 -2.345 2.340
O -0.266 -1.919 2.300
C 3.658 0.350 -3.513

### O[C@@H](c1nnn[nH]1)[C@H]1C[C@H](C(F)(F)F)CCN1CNc1c[nH]cn1, C12H17F3N8O

Frequencies (harmonic, cm-1): 23, 26, 38, 47, 57, 92, 96, 117, 132, 143, 159, 180, 202, 227, 243, 257, 319, 330, 336, 363, 382, 404, 412, 438, 466, 486, 506, 519, 538, 546, 565, 578, 608, 646, 656, 671, 694, 721, 727, 733, 744, 816, 829, 832, 844, 890, 916, 921, 943, 952, 977, 1006, 1020, 1022, 1047, 1068, 1078, 1084, 1090, 1094, 1107, 1126, 1130, 1136, 1148, 1161, 1189, 1201, 1214, 1234, 1250, 1265, 1282, 1286, 1294, 1316, 1321, 1328, 1332, 1337, 1347, 1356, 1375, 1381, 1389, 1397, 1408, 1430, 1442, 1453, 1474, 1475, 1489, 1499, 1503, 1507, 1514, 1539, 1586, 1643, 2982, 3002, 3040, 3043, 3047, 3049, 3057, 3072, 3093, 3103, 3130, 3275, 3287, 3331, 3616, 3683, 3739
Zero-point energy: 851 kJ/mol
Entropy at 298.15 K (vibrations below 60 cm^-1 counted as 60): 622.6 J/(mol K)
Rotational constants (GHz): 0.395, 0.145, 0.117

41
C12H17F3N8O
C -0.470 -1.736 -0.547
H 1.338 -2.481 -1.469
H -0.220 4.267 -2.896
F 3.566 -3.200 -0.374
C 1.975 -1.104 0.859
H -1.911 1.108 0.225
H -0.160 -0.092 -2.373
H -1.142 -2.042 0.257
H -3.946 2.554 -1.949
H 0.951 -2.881 1.532
H -2.759 4.519 -2.997
N 0.405 1.720 -1.455
H 2.513 -0.976 1.795
F 3.460 -3.385 1.769
N -2.289 3.729 -2.596
N -0.094 -0.340 -0.333
N -1.988 1.803 -1.573
N -2.695 2.225 1.772
H 1.229 2.157 -1.831
H 0.347 -3.723 -0.712
H -1.049 -1.785 -1.469
C 2.739 -3.475 0.647
F 2.373 -4.758 0.516
H -0.588 -1.234 2.115
N -1.397 1.420 3.321
H 0.312 0.323 3.901
C -0.069 -0.269 2.106
C -2.879 2.663 -2.026
N -1.906 1.279 1.235
H 1.489 -0.003 -1.727
H 2.656 -0.836 0.048
C 0.712 -2.701 -0.601
O 0.780 -0.189 3.229
C 1.542 -2.557 0.671
C -0.921 3.551 -2.512
C 0.444 0.273 -1.538
C 0.774 -0.154 0.833
H 1.141 0.874 0.794
C -0.766 2.353 -1.865
C -1.110 0.803 2.195
N -2.387 2.300 3.022